## Electron affinities of radicals, computed (isolated molecules, 298.15 K, machine-learned potential, ±2 kJ/mol)

radical	anion	electron affinity (kJ/mol)
[NH]C(=O)c1cccnc1	[NH-]C(=O)c1cccnc1	314
[NH]C(=O)c1cccnc1Br	[NH-]C(=O)c1cccnc1Br	315
[NH]C(=O)c1cccnc1C1CO1	[NH-]C(=O)c1cccnc1C1CO1	326
[NH]C(=O)c1cccnc1C=O	[NH-]C(=O)c1cccnc1C=O	333
[NH]C(=O)c1cccnc1Cl	[NH-]C(=O)c1cccnc1Cl	315
[NH]C(=O)c1cccnc1F	[NH-]C(=O)c1cccnc1F	315
[NH]C(=O)c1cccnc1OO	[NH-]C(=O)c1cccnc1OO	359
NC(=O)c1cccnc1O[O]	NC(=O)c1cccnc1O[O-]	240
[NH]C(=O)c1cccnc1O[N+](=O)[O-]	[NH-]C(=O)c1cccnc1O[N+](=O)[O-]	345
[NH]C(=O)c1cccnc1[N+](=O)[O-]	[NH-]C(=O)c1cccnc1[N+](=O)[O-]	348
NC(=O)c1ncccc1C([O])=O	NC(=O)c1ncccc1C(=O)[O-]	398
NC(=O)c1ncccc1[O]	NC(=O)c1ncccc1[O-]	282
[NH]Cc1cccnc1	[NH-]Cc1cccnc1	112